Enthalpies of homolysis (calculated, gas phase, 298.15 K, ±0.5 kcal/mol):

**COC=CCN(C)C**

bond: radicals formed | enthalpy of homolysis (kcal/mol)
- C-H: COC=[C]CN(C)C + [H] | 110.5
- C-H: CO[C]=CCN(C)C + [H] | 110.0
- C-O: C[O] + [CH]=CCN(C)C | 100.9
- C-H: [CH2]OC=CCN(C)C + [H] | 98.3
- C-C: [CH]=COC + [CH2]N(C)C | 93.8
- C-H: [CH2]N(C)CC=COC + [H] | 93.7
- C-H: COC=C[CH]N(C)C + [H] | 82.4
- C-N: C[N]CC=COC + [CH3] | 79.5
- C-N: [CH2]C=COC + C[N]C | 64.9
- C-O: [CH3] + CN(C)CC=C[O] | 61.5

**COC=CCOC(C)=O**

- C-H: COC=[C]COC(C)=O + [H] | 111.9
- C-H: CO[C]=CCOC(C)=O + [H] | 110.5
- C-O: C[O] + [CH]=CCOC(C)=O | 101.9
- C-C: [CH]=COC + [CH2]OC(C)=O | 101.7
- C-O: COC=CC[O] + C[C]=O | 100.7
- C-H: [CH2]OC=CCOC(C)=O + [H] | 98.8
- C-H: [CH2]C(=O)OCC=COC + [H] | 98.5
- C-C: COC=CCO[C]=O + [CH3] | 93.7
- C-H: COC=C[CH]OC(C)=O + [H] | 85.5
- C-O: [CH2]C=COC + CC([O])=O | 74.3
- C-O: [CH3] + CC(=O)OCC=C[O] | 63.1

**COC=CCS**

- C-H: COC=[C]CS + [H] | 110.0
- C-H: CO[C]=CCS + [H] | 109.8
- C-O: C[O] + [CH]=CCS | 100.8
- C-H: [CH2]OC=CCS + [H] | 98.3
- C-C: [CH]=COC + [CH2]S | 95.7
- S-H: COC=CC[S] + [H] | 87.7
- C-H: COC=C[CH]S + [H] | 83.5
- C-O: [CH3] + [O]C=CCS | 60.1
- C-S: [CH2]C=COC + [SH] | 60.0

**COC=CCS(C)(=O)=O**

- C-H: COC=[C]CS(C)(=O)=O + [H] | 112.3
- C-H: CO[C]=CCS(C)(=O)=O + [H] | 109.8
- C-C: [CH]=COC + [CH2]S(C)(=O)=O | 106.1
- C-H: [CH2]S(=O)(=O)CC=COC + [H] | 104.9
- C-O: C[O] + [CH]=CCS(C)(=O)=O | 101.8
- C-H: [CH2]OC=CCS(C)(=O)=O + [H] | 99.0
- C-H: COC=C[CH]S(C)(=O)=O + [H] | 86.5
- C-S: COC=CC[S](=O)=O + [CH3] | 71.8
- C-O: [CH3] + CS(=O)(=O)CC=C[O] | 61.7
- C-S: [CH2]C=COC + C[S](=O)=O | 58.5

**COC=CC[N+](=O)[O-]**

- C-H: COC=[C]C[N+](=O)[O-] + [H] | 112.7
- C-H: CO[C]=CC[N+](=O)[O-] + [H] | 109.7
- C-C: [CH]=COC + [CH2][N+](=O)[O-] | 102.5
- C-O: C[O] + [CH]=CC[N+](=O)[O-] | 102.4
- C-H: [CH2]OC=CC[N+](=O)[O-] + [H] | 99.4
- C-H: COC=C[CH][N+](=O)[O-] + [H] | 82.3
- C-O: [CH3] + [O]C=CC[N+](=O)[O-] | 64.0
- C-N: [CH2]C=COC + O=[N+][O-] | 46.7

**COCC=CC(C)(C)C**

- C-H: COC[C]=CC(C)(C)C + [H] | 109.1
- C-H: COCC=[C]C(C)(C)C + [H] | 108.2
- C-H: [CH2]C(C)(C)C=CCOC + [H] | 102.8
- C-C: [CH]=CCOC + C[C](C)C | 98.3
- C-C: [CH2]OC + [CH]=CC(C)(C)C | 96.8
- C-H: [CH2]OCC=CC(C)(C)C + [H] | 96.0
- C-O: [CH3] + CC(C)(C)C=CC[O] | 83.7
- C-H: CO[CH]C=CC(C)(C)C + [H] | 81.4
- C-C: COCC=C[C](C)C + [CH3] | 73.3
- C-O: C[O] + [CH2]C=CC(C)(C)C | 71.0

**COCC=CC=[N+]=[N-]**

- C-H: COC[C]=CC=[N+]=[N-] + [H] | 110.3
- C-C: [CH]=CCOC + [CH]=[N+]=[N-] | 102.7
- C-C: [CH2]OC + [CH]=CC=[N+]=[N-] | 98.2
- C-H: [CH2]OCC=CC=[N+]=[N-] + [H] | 95.9
- C-H: COCC=C[C]=[N+]=[N-] + [H] | 92.3
- C-H: COCC=[C]C=[N+]=[N-] + [H] | 92.1
- C-O: [CH3] + [N-]=[N+]=CC=CC[O] | 83.3
- C-H: CO[CH]C=CC=[N+]=[N-] + [H] | 74.7
- C-O: C[O] + [CH2]C=CC=[N+]=[N-] | 63.6

**COCC=CCB(O)O**

- B-O: COCC=CC[B]O + [OH] | 153.3
- O-H: COCC=CCB([O])O + [H] | 114.5
- C-H: COC[C]=CCB(O)O + [H] | 110.0
- C-H: COCC=[C]CB(O)O + [H] | 107.5
- C-C: [CH]=CCOC + [CH2]B(O)O | 100.8
- C-C: [CH2]OC + [CH]=CCB(O)O | 100.0
- C-H: [CH2]OCC=CCB(O)O + [H] | 97.8
- C-B: [CH2]C=CCOC + O[B]O | 93.1
- C-H: COCC=C[CH]B(O)O + [H] | 86.3
- C-O: [CH3] + [O]CC=CCB(O)O | 85.6
- C-H: CO[CH]C=CCB(O)O + [H] | 83.5
- C-O: C[O] + [CH2]C=CCB(O)O | 73.1